Bonds broken and formed, computed (isolated molecules, 298.15 K, bond dissociation enthalpies in kJ/mol, ±3 kJ/mol)

NC(CO)C(=O)OCO + hydrogen chloride, Cl → NC(CO)C(=O)OC(O)Cl + hydrogen, [H][H]: ΔH 62.0 kJ/mol
  broken: C-H in NC(CO)C(=O)OCO 411.3, Cl-H in hydrogen chloride, Cl 431.1
  formed: C-Cl in NC(CO)C(=O)OC(O)Cl 345.0, H-H in hydrogen, [H][H] 435.4

NC(Cc1ccccc1)C(=O)OCBr + methane, C → ethylbenzene, CCc1ccccc1 + NCC(=O)OCBr: ΔH 26.6 kJ/mol
  broken: C-C in NC(Cc1ccccc1)C(=O)OCBr 246.1, C-H in methane, C 438.0
  formed: C-C in ethylbenzene, CCc1ccccc1 324.2, C-H in NCC(=O)OCBr 333.3

NC(Cc1ccccc1)C(=O)OCC(=O)O + ammonia, N → NC(N)C(=O)OCC(=O)O + toluene, Cc1ccccc1: ΔH 30.0 kJ/mol
  broken: C-C in NC(Cc1ccccc1)C(=O)OCC(=O)O 244.5, N-H in ammonia, N 448.6
  formed: C-N in NC(N)C(=O)OCC(=O)O 288.4, C-H in toluene, Cc1ccccc1 374.7

NC(Cc1ccccc1)C(=O)OCC(F)(F)F + hydrogen chloride, Cl → O=C(OCC(F)(F)F)C(Cl)Cc1ccccc1 + ammonia, N: ΔH 8.2 kJ/mol
  broken: C-N in NC(Cc1ccccc1)C(=O)OCC(F)(F)F 343.8, Cl-H in hydrogen chloride, Cl 431.1
  formed: C-Cl in O=C(OCC(F)(F)F)C(Cl)Cc1ccccc1 318.1, N-H in ammonia, N 448.6

NC(Cc1ccccc1)C(=O)OCC=O + hydrogen sulfide, S → O=CS + COC(=O)C(N)Cc1ccccc1: ΔH -5.5 kJ/mol
  broken: C-C in NC(Cc1ccccc1)C(=O)OCC=O 342.3, S-H in hydrogen sulfide, S 380.5
  formed: C-S in O=CS 309.2, C-H in COC(=O)C(N)Cc1ccccc1 419.1